Geometry (computed, gas phase, Å, at the energy minimum)

C=Cc1cc(N(C)C)n[nH]1, C7H11N3:

Rotational constants (GHz): 4.004, 0.735, 0.631

21
C7H11N3
H 2.1973 -0.3406 -1.9580
N 1.9776 0.2746 0.0666
C 0.6139 0.0909 0.2398
H 2.7114 -1.6955 0.3660
H 1.8654 1.3842 -1.7013
H -5.0484 0.1509 -0.0250
H -0.3768 1.2543 -1.4143
H 3.8523 -0.3651 0.6737
C -2.9809 0.4493 -0.2858
H 2.5410 -0.7028 1.8178
C -0.4374 0.6381 -0.5362
C 2.3879 0.5184 -1.3013
C 2.8153 -0.6802 0.7681
N 0.1419 -0.6373 1.2500
C -1.5969 0.2058 0.0790
H -1.7783 -1.0065 1.8073
C -4.0508 -0.0854 0.3113
H -3.9659 -0.7731 1.1421
H -3.1192 1.1243 -1.1202
N -1.2032 -0.5398 1.1336
H 3.4537 0.7355 -1.3130

C=Cc1cc(S(C)(=O)=O)n[nH]1, C6H8N2O2S:

Rotational constants (GHz): 2.837, 0.518, 0.484

19
C6H8N2O2S
C 1.0369 0.2788 -0.0922
N -0.3446 -1.1569 0.8046
H -2.0346 2.3672 -1.1717
H -2.8145 0.8488 -1.7321
C -2.1327 1.6553 -1.9856
H -2.4441 2.1532 -2.9012
C -0.1493 0.1401 -0.8303
O -0.7149 -0.0126 -3.3687
C 1.4942 -1.6824 3.1117
H 1.8711 0.9205 -0.3080
H 2.7380 -0.3970 2.0215
S -0.5519 0.9582 -2.3322
H 2.2211 -1.8509 3.8907
H -0.7847 -1.8456 1.3870
O 0.4057 2.0145 -2.4736
H 0.5420 -2.1845 3.2176
C 0.8791 -0.5894 0.9718
N -0.9910 -0.7329 -0.2866
C 1.7742 -0.8844 2.0773

C=Cc1cc(S)[nH]n1, C5H6N2S:

Rotational constants (GHz): 5.029, 0.951, 0.804

14
C5H6N2S
N 1.1407 -1.4361 0.7094
C 0.5317 1.4981 -1.1073
H 1.8050 -2.0987 1.0663
H -0.9474 -2.2419 2.9337
C -0.5127 2.2357 -1.4916
N 1.5557 -0.3828 -0.0016
C 0.4369 0.2768 -0.3203
H 1.5387 1.7899 -1.3762
H -1.5268 1.9623 -1.2345
H -1.7369 -0.0993 0.1164
C -0.2067 -1.4749 0.8671
H -0.3738 3.1333 -2.0748
C -0.7026 -0.3769 0.2025
S -1.0019 -2.7854 1.7109